Calculated forces (kcal/mol/Å, ±0.2) and positions (Å), distorted molecules. Atoms in the order of the SMILES, hydrogens last

**C=CC/C=C/OCc1cccs1**

Energy above the relaxed shape: 7.4 kcal/mol

Forces:
C1 -44.5 41.4 27.1
C2 26.6 -14.6 -51.7
C3 6.8 0.2 43.6
C4 -43.3 -37.9 -29.0
C5 34.4 75.0 5.7
O6 -0.4 -12.7 9.8
C7 6.8 -19.2 -2.2
C8 10.1 2.9 -0.3
C9 -31.4 -1.0 5.8
C10 -10.3 -30.5 14.2
C11 7.0 16.6 -9.4
S12 -8.3 4.7 6.3
H13 17.0 -17.9 2.2
H14 5.8 -4.4 3.4
H15 1.0 -3.3 17.6
H16 6.8 3.9 -11.1
H17 -4.3 -12.6 -10.6
H18 14.3 13.9 12.2
H19 -15.3 -28.2 -12.7
H20 -5.9 6.6 -8.5
H21 -3.2 1.6 1.3
H22 16.7 11.3 -6.2
H23 1.7 7.3 -1.4
H24 12.3 -3.0 -6.0

Positions:
C1 -1.657 1.021 -1.438
C2 -1.188 0.534 -2.549
C3 -0.045 -0.451 -2.667
C4 0.676 -0.731 -1.326
C5 0.523 -1.949 -0.734
O6 1.043 -2.274 0.474
C7 1.663 -1.245 1.248
C8 0.683 -0.249 1.750
C9 0.864 1.101 1.814
C10 -0.271 1.775 2.372
C11 -1.244 0.870 2.791
S12 -0.805 -0.747 2.404
H13 -2.470 1.785 -1.479
H14 -1.328 0.749 -0.451
H15 -1.565 0.876 -3.533
H16 0.670 -0.082 -3.379
H17 -0.426 -1.389 -3.022
H18 1.074 0.114 -0.838
H19 0.009 -2.733 -1.188
H20 2.141 -1.800 2.076
H21 2.457 -0.762 0.666
H22 1.725 1.572 1.424
H23 -0.371 2.828 2.530
H24 -2.213 1.090 3.249

**COC(=O)C[C@H]([SiH3])OC(C)=O**

Energy above the relaxed shape: 7.4 kcal/mol

Forces:
C1 -0.1 -0.7 -0.1
O2 1.1 0.7 0.4
C3 -1.9 -1.1 -0.4
O4 0.4 0.9 0.3
C5 -0.5 2.3 -11.6
C6 12.4 -7.5 -15.3
Si7 1.9 1.3 -2.3
O8 -105.9 67.2 85.7
C9 65.0 -44.2 -51.4
C10 5.3 -2.8 -6.5
O11 22.0 -16.6 2.0
H12 -0.1 0.2 -0.1
H13 0.0 0.2 -0.2
H14 0.0 -0.1 0.1
H15 2.6 0.1 -0.7
H16 -0.7 -0.2 0.5
H17 0.1 1.3 1.6
H18 -0.1 -0.3 0.3
H19 -0.3 -0.1 0.2
H20 -0.9 -0.6 -0.7
H21 -0.3 -0.4 -0.4
H22 -0.3 0.3 -1.3
H23 0.2 0.1 -0.3

Positions:
C1 -3.631 -1.389 0.148
O2 -2.751 -0.387 0.672
C3 -1.448 -0.697 0.593
O4 -1.032 -1.719 0.116
C5 -0.598 0.391 1.205
C6 0.851 0.278 0.785
Si7 1.978 1.517 1.664
O8 0.949 0.486 -0.697
C9 1.827 -0.111 -1.342
C10 1.677 0.153 -2.810
O11 2.670 -0.802 -0.834
H12 -4.633 -1.005 0.301
H13 -3.493 -2.328 0.677
H14 -3.435 -1.543 -0.910
H15 -0.683 0.300 2.291
H16 -1.016 1.361 0.935
H17 1.206 -0.740 0.948
H18 1.374 2.860 1.543
H19 3.315 1.516 1.052
H20 2.060 1.152 3.093
H21 0.727 -0.252 -3.151
H22 2.495 -0.317 -3.344
H23 1.669 1.225 -2.994

**c1coc([C@H]2C[C@H]2c2cccs2)c1**

Energy above the relaxed shape: 211.1 kcal/mol

Forces:
C1 40.2 51.0 -164.6
C2 -135.8 -15.0 55.4
O3 79.9 -26.7 33.9
C4 56.1 33.2 -11.5
C5 23.3 27.6 114.6
C6 172.6 101.3 112.9
C7 -274.5 -328.0 -322.5
C8 113.3 211.5 332.2
C9 185.1 181.9 -175.0
C10 41.1 -117.3 24.5
C11 -129.6 -95.1 -40.5
S12 95.3 93.6 4.3
C13 -263.0 -39.5 4.8
H14 84.8 -24.9 83.0
H15 42.8 16.0 -33.5
H16 -9.6 -0.6 -38.7
H17 -42.4 -16.8 -87.1
H18 -96.8 -26.9 -23.1
H19 52.1 -27.9 48.3
H20 -148.5 -118.6 118.3
H21 -9.7 44.0 -35.2
H22 61.3 61.8 2.9
H23 62.0 15.4 -3.3

Positions:
C1 2.522 -1.624 0.292
C2 2.817 -1.233 -1.059
O3 1.442 -1.004 -1.736
C4 0.495 -1.401 -0.821
C5 -0.903 -1.184 -1.405
C6 -2.065 -1.306 -0.430
C7 -1.583 0.279 -0.717
C8 -0.937 1.084 -0.106
C9 -1.249 1.372 1.314
C10 -0.569 2.651 1.788
C11 0.505 2.989 0.933
S12 0.181 2.065 -0.668
C13 1.225 -1.638 0.397
H14 3.163 -1.840 0.987
H15 3.635 -0.928 -1.580
H16 -0.969 -1.538 -2.379
H17 -1.670 -1.390 0.799
H18 -2.935 -1.503 -0.844
H19 -2.396 0.720 -1.577
H20 -1.846 0.876 1.796
H21 -0.402 2.429 2.916
H22 1.207 3.693 0.928
H23 0.382 -2.040 1.105

**O=C[C@H](/C=C/O)C(F)F**

Energy above the relaxed shape: 7.9 kcal/mol

Forces:
O1 27.3 -43.3 19.3
C2 -30.2 94.9 -16.5
C3 27.8 11.2 -42.8
C4 -22.5 -44.5 -69.2
C5 11.0 44.4 14.8
O6 2.0 -8.4 -16.9
C7 18.8 -21.9 6.4
F8 -4.2 6.8 15.2
F9 5.7 21.4 -2.2
H10 -10.6 -37.9 -0.9
H11 -5.8 -3.8 27.7
H12 -5.3 -7.8 36.1
H13 0.2 -1.7 16.1
H14 -2.8 -5.2 21.3
H15 -11.4 -4.1 -8.6

Positions:
O1 -2.260 0.192 -1.151
C2 -1.674 -0.738 -0.570
C3 -0.399 -0.508 0.192
C4 0.247 0.869 -0.040
C5 0.620 1.635 0.938
O6 1.138 2.900 0.812
C7 0.554 -1.605 -0.252
F8 0.729 -1.627 -1.611
F9 0.045 -2.858 0.072
H10 -2.141 -1.676 -0.499
H11 -0.575 -0.677 1.221
H12 0.379 1.169 -1.129
H13 0.480 1.366 1.957
H14 1.225 3.108 -0.143
H15 1.545 -1.503 0.231

**COCNC(=O)Nc1ccc(Cl)cc1**

Energy above the relaxed shape: 94.6 kcal/mol

Forces:
C1 -52.2 45.3 1.8
O2 31.0 95.4 -76.3
C3 -82.5 -73.0 109.5
N4 -49.5 -69.4 -168.5
C5 -19.4 21.3 89.0
O6 -1.4 27.1 136.7
N7 -40.3 -50.2 -82.8
C8 98.6 67.5 -65.4
C9 -35.0 -15.1 96.8
C10 77.5 41.0 -2.8
C11 -3.6 24.0 -80.7
Cl12 16.9 1.7 0.9
C13 -54.9 -70.3 38.3
C14 183.9 108.8 -24.3
H15 19.5 -0.6 15.0
H16 27.9 -33.2 -37.3
H17 7.7 -12.0 18.1
H18 3.9 -8.6 8.9
H19 17.7 -12.7 -3.3
H20 41.5 13.0 -7.7
H21 4.1 -3.1 -75.7
H22 -8.4 -5.0 -41.2
H23 -42.0 -29.9 35.4
H24 -12.8 13.8 -28.0
H25 -128.3 -75.8 143.7

Positions:
C1 -2.610 -0.230 -2.615
O2 -1.519 -1.020 -2.230
C3 -1.782 -1.863 -1.309
N4 -2.176 -1.289 0.099
C5 -1.220 -0.712 0.728
O6 -1.472 -0.536 1.870
N7 -0.097 -0.246 0.246
C8 0.963 0.269 0.783
C9 1.986 0.799 -0.229
C10 3.063 1.410 0.288
C11 3.322 1.532 1.748
Cl12 4.680 2.414 2.283
C13 2.338 1.232 2.568
C14 1.115 0.527 2.044
H15 -3.467 -0.815 -3.052
H16 -3.073 0.420 -1.734
H17 -2.337 0.467 -3.437
H18 -2.661 -2.457 -1.609
H19 -0.946 -2.485 -1.104
H20 -3.083 -1.541 0.544
H21 -0.067 -0.251 -0.703
H22 1.799 0.778 -1.246
H23 3.869 1.925 -0.417
H24 2.537 1.156 3.673
H25 0.617 0.161 2.726

**COP(=O)(Cc1ccc(F)cc1)OC**

Energy above the relaxed shape: 13.5 kcal/mol

Forces:
C1 -63.2 -12.2 -35.1
O2 -6.0 32.0 15.9
P3 -28.6 -17.4 -38.0
O4 7.8 10.1 -5.2
C5 -30.8 -30.9 -15.3
C6 -30.0 32.7 50.2
C7 56.0 21.1 0.2
C8 -41.1 -31.3 -18.3
C9 38.9 1.8 -9.4
F10 -6.0 2.2 3.3
C11 45.5 35.1 -28.0
C12 23.2 1.8 14.3
O13 27.9 -2.1 18.8
C14 1.7 22.7 1.6
H15 59.2 -21.6 28.3
H16 4.8 9.5 3.5
H17 -1.3 1.8 4.6
H18 16.1 4.1 -14.9
H19 9.8 -0.6 4.8
H20 -20.0 -10.0 -0.8
H21 0.2 2.1 -0.3
H22 -41.9 -30.8 1.8
H23 -22.4 1.6 17.9
H24 4.2 -8.4 -4.7
H25 -7.7 -10.8 2.8
H26 3.8 -2.7 2.0

Positions:
C1 0.060 -3.199 -2.559
O2 -0.031 -1.812 -2.431
P3 -0.309 -1.201 -0.965
O4 -1.414 -1.821 -0.216
C5 -0.472 0.549 -1.372
C6 -0.370 1.320 -0.147
C7 -1.435 1.326 0.823
C8 -1.296 2.061 2.026
C9 -0.181 2.791 2.269
F10 -0.014 3.455 3.417
C11 0.864 2.779 1.362
C12 0.743 2.104 0.121
O13 1.079 -1.374 -0.307
C14 1.184 -1.495 1.122
H15 0.902 -3.574 -2.131
H16 0.027 -3.482 -3.617
H17 -0.804 -3.691 -2.115
H18 0.287 0.805 -2.068
H19 -1.454 0.662 -1.867
H20 -2.267 0.699 0.651
H21 -2.085 2.010 2.763
H22 1.802 3.447 1.502
H23 1.604 2.122 -0.599
H24 1.137 -0.492 1.577
H25 0.363 -2.065 1.507
H26 2.135 -1.960 1.321

**S/C=C/[C@H]1CO1**

Energy above the relaxed shape: 12.5 kcal/mol

Forces:
S1 -36.5 28.5 19.3
C2 27.8 -66.9 -59.1
C3 -20.6 29.1 -5.7
C4 1.6 68.4 75.0
C5 -4.2 -74.3 -18.6
O6 23.1 -9.4 -7.7
H7 30.0 -8.9 1.5
H8 10.4 -4.4 15.0
H9 -10.7 1.2 -6.0
H10 -34.6 7.7 -23.5
H11 27.0 17.8 35.0
H12 -13.4 11.2 -25.3

Positions:
S1 0.008 -2.091 -2.423
C2 0.317 -1.224 -0.855
C3 -0.327 -0.207 -0.393
C4 0.011 0.338 0.873
C5 -0.315 1.820 1.191
O6 -1.186 0.794 1.652
H7 1.188 -2.579 -2.615
H8 1.115 -1.693 -0.334
H9 -1.080 0.314 -0.944
H10 0.862 -0.083 1.510
H11 0.231 2.290 1.931
H12 -0.690 2.474 0.460

**C=CC/C=C/[C@H]1C[C@H]1[C@H]1CO1**

Energy above the relaxed shape: 28.7 kcal/mol

Forces:
C1 -49.3 139.0 -12.5
C2 54.2 -216.4 -111.5
C3 6.4 14.6 62.1
C4 0.4 2.1 -4.9
C5 -1.3 -0.4 0.2
C6 0.3 1.3 0.3
C7 -0.1 0.0 0.0
C8 -0.2 -0.2 0.0
C9 -0.4 -0.8 0.6
C10 -0.7 0.4 -0.4
O11 0.3 0.3 -0.4
H12 -6.5 17.3 -4.3
H13 3.2 -8.2 2.6
H14 -8.8 52.6 54.3
H15 4.8 -3.3 19.9
H16 -2.1 2.2 -5.9
H17 -0.2 -0.1 0.0
H18 -0.1 -0.2 -0.3
H19 -0.4 -0.4 0.1
H20 0.0 0.1 0.0
H21 -0.1 -0.1 0.0
H22 0.1 0.3 -0.1
H23 0.0 0.1 -0.2
H24 0.4 -0.1 0.3
H25 0.1 0.1 0.2

Positions:
C1 -2.774 3.427 -1.616
C2 -2.336 2.380 -1.114
C3 -1.914 1.844 0.130
C4 -0.448 1.536 0.223
C5 0.049 0.339 0.538
C6 1.492 0.047 0.613
C7 2.003 -0.983 1.595
C8 2.033 -1.282 0.130
C9 1.121 -2.310 -0.443
C10 1.115 -3.683 0.064
O11 0.057 -2.777 0.391
H12 -2.913 4.209 -0.880
H13 -3.031 3.655 -2.640
H14 -2.174 1.465 -2.025
H15 -2.171 2.662 0.808
H16 -2.479 0.964 0.447
H17 0.231 2.353 -0.006
H18 -0.627 -0.480 0.758
H19 2.137 0.898 0.437
H20 2.937 -0.786 2.099
H21 1.253 -1.499 2.175
H22 2.997 -1.241 -0.362
H23 0.818 -2.153 -1.473
H24 1.767 -3.929 0.892
H25 0.829 -4.499 -0.587